**Bond lengths and angles (calculated, isolated molecules, atoms numbered as in the SMILES, hydrogens last)**

COC(=O)[C@@]12CCSC[C@H]1CCC[C@@H]2S(N)(=O)=O:

bond     length (Å)
C1-O2    1.434
O2-C3    1.333
C3=O4    1.208
C3-C5    1.534
C5-C6    1.541
C6-C7    1.531
C7-S8    1.812
S8-C9    1.808
C9-C10   1.521
C10-C11  1.524
C11-C12  1.541
C12-C13  1.538
C13-C14  1.520
C14-S15  1.779
S15-N16  1.647
S15=O17  1.432
S15=O18  1.430
C10-C5   1.558
C14-C5   1.560

angle       value (degrees)
C1-O2-C3    114.5
O2-C3-O4    122.6
O2-C3-C5    114.1
O4-C3-C5    123.3
C3-C5-C6    114.0
C3-C5-C10   109.7
C3-C5-C14   105.0
C6-C5-C10   107.5
C6-C5-C14   114.0
C10-C5-C14  106.4
C5-C6-C7    116.0
C6-C7-S8    116.2
C7-S8-C9    99.7
S8-C9-C10   110.1

COC(=O)[C@@]12CN[C@@H](O)C[C@@H]1c1ccc(N)cc1C2:

bond     length (Å)
C1-O2    1.432
O2-C3    1.343
C3=O4    1.208
C3-C5    1.512
C5-C6    1.540
C6-N7    1.454
N7-C8    1.451
C8-O9    1.406
C8-C10   1.515
C10-C11  1.527
C11-C12  1.511
C12:C13  1.387
C13:C14  1.392
C14:C15  1.398
C15-N16  1.399
C15:C17  1.399
C17:C18  1.385
C18-C19  1.507
C11-C5   1.560
C18:C12  1.393
C19-C5   1.545

angle       value (degrees)
C1-O2-C3    114.6
O2-C3-O4    122.6
O2-C3-C5    112.3
O4-C3-C5    125.1
C3-C5-C6    109.7
C3-C5-C11   110.4
C3-C5-C19   113.9
C6-C5-C11   110.3
C6-C5-C19   108.6
C11-C5-C19  103.7
C5-C6-N7    115.1
C6-N7-C8    110.6
N7-C8-O9    109.6
N7-C8-C10   112.5

COC(=O)[C@@]12CN[C@H](O)C[C@@H]1c1ccc(N)cc1C2:

bond     length (Å)
C1-O2    1.432
O2-C3    1.343
C3=O4    1.209
C3-C5    1.511
C5-C6    1.533
C6-N7    1.456
N7-C8    1.449
C8-O9    1.413
C8-C10   1.523
C10-C11  1.526
C11-C12  1.510
C12:C13  1.386
C13:C14  1.391
C14:C15  1.398
C15-N16  1.401
C15:C17  1.398
C17:C18  1.385
C18-C19  1.508
C11-C5   1.557
C18:C12  1.392
C19-C5   1.545

angle       value (degrees)
C1-O2-C3    114.6
O2-C3-O4    122.5
O2-C3-C5    112.3
O4-C3-C5    125.1
C3-C5-C6    109.9
C3-C5-C11   111.3
C3-C5-C19   113.6
C6-C5-C11   109.5
C6-C5-C19   108.7
C11-C5-C19  103.6
C5-C6-N7    115.4
C6-N7-C8    113.3
N7-C8-O9    109.3
N7-C8-C10   114.4

COC(=O)[C@@]12CNCC[C@H]1NCCCN2:

bond     length (Å)
C1-O2    1.432
O2-C3    1.344
C3=O4    1.208
C3-C5    1.528
C5-C6    1.551
C6-N7    1.447
N7-C8    1.458
C8-C9    1.527
C9-C10   1.524
C10-N11  1.459
N11-C12  1.458
C12-C13  1.531
C13-C14  1.524
C14-N15  1.468
C10-C5   1.541
N15-C5   1.453

angle       value (degrees)
C1-O2-C3    114.3
O2-C3-O4    122.2
O2-C3-C5    112.5
O4-C3-C5    125.1
C3-C5-C6    106.9
C3-C5-C10   110.1
C3-C5-N15   114.1
C6-C5-C10   109.0
C6-C5-N15   106.7
C10-C5-N15  109.9
C5-C6-N7    115.6
C6-N7-C8    110.8
N7-C8-C9    113.5
C8-C9-C10   111.4

COC(=O)[C@@]12CNc3n[nH]nc3[C@@H]1NC[C@H](S(N)(=O)=O)C2:

bond     length (Å)
C1-O2    1.435
O2-C3    1.337
C3=O4    1.205
C3-C5    1.524
C5-C6    1.547
C6-N7    1.460
N7-C8    1.381
C8:N9    1.328
N9:N10   1.337
N10:N11  1.321
N11:C12  1.331
C12-C13  1.499
C13-N14  1.456
N14-C15  1.459
C15-C16  1.521
C16-S17  1.776
S17-N18  1.647
S17=O19  1.430
S17=O20  1.430
C16-C21  1.523
C13-C5   1.547
C21-C5   1.533
C12:C8   1.402

angle       value (degrees)
C1-O2-C3    114.5
O2-C3-O4    123.5
O2-C3-C5    113.3
O4-C3-C5    123.1
C3-C5-C6    105.5
C3-C5-C13   107.0
C3-C5-C21   113.9
C6-C5-C13   109.6
C6-C5-C21   109.8
C13-C5-C21  110.8
C5-C6-N7    110.9
C6-N7-C8    112.5
N7-C8-N9    126.9
N7-C8-C12   123.3

COC(=O)[C@@]12CS[C@@](N)(B(O)O)O[C@H]1[C@H](N)CO2:

bond     length (Å)
C1-O2    1.432
O2-C3    1.335
C3=O4    1.206
C3-C5    1.536
C5-C6    1.511
C6-S7    1.821
S7-C8    1.846
C8-N9    1.453
C8-B10   1.603
B10-O11  1.351
B10-O12  1.357
C8-O13   1.424
O13-C14  1.405
C14-C15  1.519
C15-N16  1.451
C15-C17  1.538
C17-O18  1.446
C14-C5   1.521
O18-C5   1.419

angle       value (degrees)
C1-O2-C3    114.5
O2-C3-O4    123.6
O2-C3-C5    110.7
O4-C3-C5    125.6
C3-C5-C6    110.9
C3-C5-C14   113.1
C3-C5-O18   108.6
C6-C5-C14   109.0
C6-C5-O18   112.5
C14-C5-O18  102.4
C5-C6-S7    106.5
C6-S7-C8    101.4
S7-C8-N9    108.7
S7-C8-B10   103.1